Torsional profiles of C#CC[C@@H](C)O, calculated (isolated molecules, the rest relaxed at each angle, atoms numbered as in the SMILES, hydrogens last, ±0.1 kcal/mol):

{"c2_c3_c4_c5_angle_degrees": 0, "torsional_energy_kcal_per_mol": 4.4}
{"c2_c3_c4_c5_angle_degrees": 30, "torsional_energy_kcal_per_mol": 2.3}
{"c2_c3_c4_c5_angle_degrees": 60, "torsional_energy_kcal_per_mol": 0.0}
{"c2_c3_c4_c5_angle_degrees": 90, "torsional_energy_kcal_per_mol": 1.4}
{"c2_c3_c4_c5_angle_degrees": 120, "torsional_energy_kcal_per_mol": 3.7}
{"c2_c3_c4_c5_angle_degrees": 150, "torsional_energy_kcal_per_mol": 2.3}
{"c2_c3_c4_c5_angle_degrees": 180, "torsional_energy_kcal_per_mol": 1.4}
{"c2_c3_c4_c5_angle_degrees": 210, "torsional_energy_kcal_per_mol": 4.4}
{"c2_c3_c4_c5_angle_degrees": 240, "torsional_energy_kcal_per_mol": 7.0}
{"c2_c3_c4_c5_angle_degrees": 270, "torsional_energy_kcal_per_mol": 4.2}
{"c2_c3_c4_c5_angle_degrees": 300, "torsional_energy_kcal_per_mol": 1.2}
{"c2_c3_c4_c5_angle_degrees": 330, "torsional_energy_kcal_per_mol": 2.5}